**Calculated dissociation curves (gas phase, molecules kept rigid in the shapes that they have in contact, zero with the same shapes far apart, machine-learned potential, ±0.4 kJ/mol)**

C[C@@H](Br)CCO and O, O···H

distance (Å)	energy (kJ/mol)
1.51	-7.2
1.71	-22.8
1.91	-26.0
2.11	-24.3
2.31	-20.9
2.61	-15.6
2.91	-11.2
3.41	-6.4
3.91	-3.6
4.91	-1.3
5.91	-0.5
7.91	-0.2

FCF and Oc1ccccc1, C···C

distance (Å)	energy (kJ/mol)
3.09	-9.2
3.29	-16.8
3.49	-18.6
3.69	-17.6
3.89	-15.5
4.19	-12.1
4.49	-9.1
4.99	-5.7
5.49	-3.6
6.49	-1.7
7.49	-1.0
9.49	-0.4

NC(N)=[NH2+] and [H][H], N···H

distance (Å)	energy (kJ/mol)
2.83	-5.0
3.03	-8.1
3.23	-8.9
3.43	-8.5
3.63	-7.5
3.93	-5.9
4.23	-4.5
4.73	-2.8
5.23	-1.9
6.23	-0.9
7.23	-0.5
9.23	-0.2

C#C and OO, C···H

distance (Å)	energy (kJ/mol)
1.90	-6.0
2.10	-14.4
2.30	-16.4
2.50	-15.4
2.70	-13.3
3.00	-9.9
3.30	-7.1
3.80	-4.0
4.30	-2.3
5.30	-0.9
6.30	-0.4
8.30	-0.1